## Computed reaction enthalpies from bond strengths (isolated molecules, 298.15 K, bond dissociation enthalpies in kJ/mol, ±2 kJ/mol)

O=CC1CN(S)CCO1 + ClCl → Cl + O=CC1CN(S)CC(Cl)O1; broken H-C in O=CC1CN(S)CCO1 418, Cl-Cl in ClCl 242; formed H-Cl in Cl 431, C-Cl in O=CC1CN(S)CC(Cl)O1 354; ΔH 660 - 785 = -125 kJ/mol

O=CN1CCOC(S)C1 + ClCl → O=CN1CC(S)OC(Cl)C1 + Cl; broken C-H in O=CN1CCOC(S)C1 409, Cl-Cl in ClCl 242; formed C-Cl in O=CN1CC(S)OC(Cl)C1 351, H-Cl in Cl 431; ΔH 651 - 782 = -131 kJ/mol